Tautomeric equilibria, computed (gas phase, 298.15 K, machine-learned potential, ±0.016 eV):

| tautomer A | tautomer B | ΔH (A to B) (eV) | ΔG (A to B) (eV) |
| --- | --- | --- | --- |
| NC(=O)CC(=O)CCl | NC(O)=CC(O)=CCl | 0.917 | 0.943 |
| NC(=O)CC(=O)CCl | NC(=O)C=C(O)CCl | -0.138 | -0.123 |
| NC(=O)CC(=O)CCl | NC(O)=CC(=O)CCl | 0.032 | 0.038 |
| NC(=O)CC(=O)CCl | N=C(O)CC(=O)CCl | 0.558 | 0.555 |
| CC(=O)C1CCCCS1 | C=C(O)C1CCCCS1 | 0.487 | 0.536 |
| CC(=O)C1CCCCS1 | CC(O)=C1CCCCS1 | 0.274 | 0.290 |
| O=C1CC([N+](=O)[O-])CO1 | O=[N+]([O-])C1C=C(O)OC1 | 0.841 | 0.833 |
| O=C1CC([N+](=O)[O-])CO1 | O=C1CC(=[N+]([O-])O)CO1 | 0.465 | 0.444 |
| O=C1CC([N+](=O)[O-])CO1 | [O-][N+](O)=C1C=C(O)OC1 | 1.146 | 1.130 |
| O=[N+]([O-])c1c[nH]nn1 | O=[N+]([O-])c1cnn[nH]1 | 0.046 | 0.051 |
| O=[N+]([O-])c1c[nH]nn1 | [O-][N+](O)=C1C=NN=N1 | 1.015 | 1.027 |
| O=[N+]([O-])c1c[nH]nn1 | O=[N+]([O-])C1C=NN=N1 | 1.198 | 1.175 |
| O=[N+]([O-])c1c[nH]nn1 | O=[N+]([O-])c1cn[nH]n1 | -0.127 | -0.127 |
| CC(=O)Nn1cccc1 | CC(O)=Nn1cccc1 | 0.310 | 0.350 |
| CC(=O)Nn1cccc1 | C=C(O)Nn1cccc1 | 0.972 | 1.011 |
| O=C(Br)CC(F)F | OC(Br)=CC(F)F | 0.802 | 0.781 |